Relaxed molecules, computed positions (bohr). Atoms in the order of the SMILES, hydrogens last

[N-]=[N+]=NC(=O)/C=C/Br:

Double bonds: N1=N2, N2=N3, C4=O5, C6=C7

Angles: N1–N2–N3 175°, N2–N3–C4 112°, N3–C4–O5 124°, N3–C4–C6 113°, O5–C4–C6 123°, C4–C6–C7 122°, C6–C7–Br8 122°

{"atoms": ["N", "N", "N", "C", "O", "C", "C", "Br", "H", "H"],
 "positions": [[-3.317, 3.714, -4.475], [-2.239, 2.328, -3.284], [-1.032, 0.669, -2.113], [-0.537, 1.414, 0.425], [-1.203, 3.409, 1.311], [0.877, -0.5, 1.866], [1.587, -2.693, 0.856], [3.386, -5.123, 2.681], [1.295, 0.002, 3.8], [1.183, -3.221, -1.07]]}

C=C[C@@H](CC#N)OC(=O)COc1ccccc1:

Double bonds: C1=C2, C8=O9
Triple bond: C5#N6
Aromatic bonds: C12:C13, C12:C17, C13:C14, C14:C15, C15:C16, C16:C17

Angles: C1–C2–C3 123°, C2–C3–C4 113°, C2–C3–O7 107°, C4–C3–O7 109°, C3–C4–C5 112°, C4–C5–N6 179°, C3–O7–C8 116°, O7–C8–O9 124°, O7–C8–C10 110°, O9–C8–C10 125°, C8–C10–O11 111°, C10–O11–C12 116°, O11–C12–C13 124°, O11–C12–C17 115°, C13–C12–C17 120°, C12–C13–C14 119°, C13–C14–C15 121°, C14–C15–C16 119°, C15–C16–C17 121°, C12–C17–C16 120°

{"atoms": ["C", "C", "C", "C", "C", "N", "O", "C", "O", "C", "O", "C", "C", "C", "C", "C", "C", "H", "H", "H", "H", "H", "H", "H", "H", "H", "H", "H", "H", "H"],
 "positions": [[7.194, -5.367, -2.075], [5.903, -3.223, -1.823], [3.47, -3.076, -0.409], [3.638, -1.413, 1.958], [4.281, 1.201, 1.332], [4.752, 3.266, 0.796], [1.632, -2.011, -2.114], [-0.803, -2.333, -1.446], [-1.49, -3.48, 0.385], [-2.539, -1.062, -3.349], [-4.765, -0.205, -2.203], [-4.498, 1.671, -0.435], [-2.252, 2.96, 0.018], [-2.194, 4.836, 1.871], [-4.344, 5.425, 3.247], [-6.585, 4.124, 2.762], [-6.669, 2.252, 0.935], [6.495, -7.123, -1.297], [8.977, -5.42, -3.063], [6.601, -1.467, -2.614], [2.838, -4.948, 0.172], [1.831, -1.432, 2.943], [5.075, -2.18, 3.215], [-3.108, -2.472, -4.734], [-1.52, 0.442, -4.318], [-0.547, 2.566, -1.028], [-0.439, 5.82, 2.214], [-4.284, 6.878, 4.679], [-8.273, 4.563, 3.825], [-8.382, 1.213, 0.547]]}

COC(=O)/N=C\C=C/C1CCC1:

Double bonds: C3=O4, N5=C6, C7=C8

Angles: C1–O2–C3 114°, O2–C3–O4 125°, O2–C3–N5 110°, O4–C3–N5 125°, C3–N5–C6 119°, N5–C6–C7 126°, C6–C7–C8 125°, C7–C8–C9 128°, C8–C9–C10 118°, C8–C9–C12 118°, C10–C9–C12 87°, C9–C10–C11 88°, C10–C11–C12 88°, C9–C12–C11 88°

{"atoms": ["C", "O", "C", "O", "N", "C", "C", "C", "C", "C", "C", "C", "H", "H", "H", "H", "H", "H", "H", "H", "H", "H", "H", "H", "H"],
 "positions": [[-9.427, 0.138, -0.885], [-7.021, 0.82, -1.917], [-5.609, -1.159, -2.627], [-6.23, -3.336, -2.405], [-3.4, -0.33, -3.818], [-1.351, -0.186, -2.548], [-1.068, -0.725, 0.138], [1.104, -0.494, 1.431], [3.615, 0.307, 0.472], [5.915, -1.42, 1.044], [7.512, 0.984, 1.458], [5.023, 2.431, 1.921], [-10.317, 1.909, -0.367], [-10.546, -0.857, -2.289], [-9.187, -1.065, 0.763], [0.311, 0.401, -3.593], [-2.748, -1.353, 1.126], [1.059, -0.948, 3.433], [3.58, 0.757, -1.534], [5.628, -2.435, 2.813], [6.485, -2.751, -0.415], [8.906, 0.962, 2.966], [8.416, 1.589, -0.288], [4.843, 4.348, 1.205], [4.51, 2.403, 3.916]]}

C=C[C@@H](N/C=C/C)c1ccc(C(F)(F)F)cc1:

Double bonds: C1=C2, C5=C6
Aromatic bonds: C8:C9, C8:C17, C9:C10, C10:C11, C11:C16, C16:C17

Angles: C1–C2–C3 124°, C2–C3–N4 109°, C2–C3–C8 109°, N4–C3–C8 112°, C3–N4–C5 119°, N4–C5–C6 127°, C5–C6–C7 123°, C3–C8–C9 119°, C3–C8–C17 121°, C9–C8–C17 119°, C8–C9–C10 121°, C9–C10–C11 119°, C10–C11–C12 120°, C10–C11–C16 120°, C12–C11–C16 120°, C11–C12–F13 112°, C11–C12–F14 112°, C11–C12–F15 112°, F13–C12–F14 107°, F13–C12–F15 107°, F14–C12–F15 107°, C11–C16–C17 120°, C8–C17–C16 120°

{"atoms": ["C", "C", "C", "N", "C", "C", "C", "C", "C", "C", "C", "C", "F", "F", "F", "C", "C", "H", "H", "H", "H", "H", "H", "H", "H", "H", "H", "H", "H", "H", "H"],
 "positions": [[4.757, -1.124, -5.554], [4.367, -0.367, -3.189], [2.3, -1.388, -1.53], [3.434, -2.564, 0.674], [1.967, -4.223, 2.114], [-0.544, -4.493, 2.032], [-1.95, -6.231, 3.77], [0.524, 0.746, -0.806], [-1.383, 1.455, -2.474], [-2.99, 3.45, -1.906], [-2.68, 4.755, 0.355], [-4.466, 6.845, 1.033], [-3.36, 8.607, 2.471], [-5.385, 8.014, -1.013], [-6.462, 5.988, 2.34], [-0.785, 4.063, 2.035], [0.813, 2.062, 1.452], [6.252, -0.328, -6.693], [3.58, -2.559, -6.412], [5.551, 1.079, -2.345], [1.209, -2.78, -2.62], [5.166, -3.258, 0.299], [3.065, -5.305, 3.464], [-1.654, -3.387, 0.716], [-3.064, -7.604, 2.713], [-0.651, -7.268, 4.986], [-3.254, -5.189, 4.978], [-1.613, 0.441, -4.237], [-4.466, 3.992, -3.207], [-0.555, 5.082, 3.789], [2.275, 1.489, 2.755]]}

C=C(C)CC(=N)OCC(C)=O:

Double bonds: C1=C2, C5=N6, C9=O11

Angles: C1–C2–C3 123°, C1–C2–C4 121°, C3–C2–C4 116°, C2–C4–C5 113°, C4–C5–N6 129°, C4–C5–O7 110°, N6–C5–O7 121°, C5–O7–C8 114°, O7–C8–C9 112°, C8–C9–C10 115°, C8–C9–O11 122°, C10–C9–O11 123°

{"atoms": ["C", "C", "C", "C", "C", "N", "O", "C", "C", "C", "O", "H", "H", "H", "H", "H", "H", "H", "H", "H", "H", "H", "H", "H"],
 "positions": [[3.033, -4.093, -3.889], [0.8, -2.927, -3.789], [-1.651, -4.272, -4.251], [0.605, -0.166, -3.16], [-0.292, 0.305, -0.498], [-0.166, -1.148, 1.4], [-1.279, 2.65, -0.292], [-1.841, 3.386, 2.21], [0.535, 3.798, 3.775], [0.122, 3.875, 6.585], [2.58, 4.058, 2.801], [3.17, -6.083, -4.327], [4.774, -3.076, -3.551], [-2.901, -4.097, -2.621], [-1.35, -6.268, -4.635], [-2.634, -3.436, -5.86], [2.434, 0.767, -3.352], [-0.699, 0.787, -4.443], [0.641, -2.813, 0.884], [-3.047, 1.997, 3.137], [-2.847, 5.18, 2.067], [1.776, 4.648, 7.518], [-1.552, 4.979, 7.059], [-0.203, 1.947, 7.234]]}

Cl[C@@H]1CC[C@H](Oc2ccccc2)C1:

Aromatic bonds: C7:C8, C7:C12, C8:C9, C9:C10, C10:C11, C11:C12

Angles: Cl1–C2–C3 113°, Cl1–C2–C13 113°, C3–C2–C13 105°, C2–C3–C4 101°, C3–C4–C5 104°, C4–C5–O6 106°, C4–C5–C13 105°, O6–C5–C13 111°, C5–O6–C7 118°, O6–C7–C8 125°, O6–C7–C12 116°, C8–C7–C12 120°, C7–C8–C9 119°, C8–C9–C10 121°, C9–C10–C11 119°, C10–C11–C12 120°, C7–C12–C11 120°, C2–C13–C5 105°

{"atoms": ["Cl", "C", "C", "C", "C", "O", "C", "C", "C", "C", "C", "C", "C", "H", "H", "H", "H", "H", "H", "H", "H", "H", "H", "H", "H", "H"],
 "positions": [[-5.876, 2.839, -4.12], [-2.653, 3.549, -3.426], [-0.799, 2.356, -5.265], [1.676, 2.64, -3.813], [0.981, 1.885, -1.113], [1.347, -0.781, -0.97], [1.077, -1.91, 1.327], [0.554, -0.632, 3.567], [0.354, -1.993, 5.817], [0.663, -4.592, 5.851], [1.179, -5.856, 3.596], [1.382, -4.53, 1.348], [-1.836, 2.59, -0.819], [-2.518, 5.6, -3.524], [-1.262, 0.363, -5.51], [-0.806, 3.268, -7.108], [2.277, 4.613, -3.827], [3.215, 1.486, -4.532], [2.191, 2.8, 0.283], [0.287, 1.388, 3.594], [-0.053, -0.988, 7.548], [0.5, -5.629, 7.601], [1.419, -7.884, 3.59], [1.779, -5.482, -0.414], [-2.169, 3.996, 0.646], [-2.906, 0.903, -0.327]]}

C=CC[C@@H](C)Br:

Double bond: C1=C2

Angles: C1–C2–C3 124°, C2–C3–C4 114°, C3–C4–C5 113°, C3–C4–Br6 110°, C5–C4–Br6 109°

{"atoms": ["C", "C", "C", "C", "C", "Br", "H", "H", "H", "H", "H", "H", "H", "H", "H"],
 "positions": [[4.29, -2.195, 1.263], [1.78, -2.295, 1.099], [0.266, -0.799, -0.76], [-1.523, 1.102, 0.442], [-2.843, 2.75, -1.483], [-4.096, -0.686, 2.434], [5.309, -3.299, 2.644], [5.389, -1.007, 0.012], [0.728, -3.499, 2.378], [1.548, 0.26, -1.987], [-0.843, -2.056, -1.966], [-0.53, 2.233, 1.841], [-1.433, 3.833, -2.529], [-3.903, 1.597, -2.817], [-4.139, 4.06, -0.576]]}

O=C(Cc1ccncc1)/N=C/CF:

Double bonds: O1=C2, N10=C11
Aromatic bonds: C4:C5, C4:C9, C5:C6, C6:N7, N7:C8, C8:C9

Angles: O1–C2–C3 124°, O1–C2–N10 123°, C3–C2–N10 113°, C2–C3–C4 110°, C3–C4–C5 122°, C3–C4–C9 121°, C5–C4–C9 117°, C4–C5–C6 119°, C5–C6–N7 124°, C6–N7–C8 117°, N7–C8–C9 124°, C4–C9–C8 119°, C2–N10–C11 117°, N10–C11–C12 121°, C11–C12–F13 109°

{"atoms": ["O", "C", "C", "C", "C", "C", "N", "C", "C", "N", "C", "C", "F", "H", "H", "H", "H", "H", "H", "H", "H", "H"],
 "positions": [[5.425, -0.469, 1.683], [3.335, 0.43, 1.813], [2.516, 2.779, 0.399], [0.478, 2.138, -1.478], [-2.07, 2.482, -0.929], [-3.867, 1.783, -2.715], [-3.301, 0.781, -4.96], [-0.851, 0.453, -5.468], [1.084, 1.088, -3.811], [1.433, -0.571, 3.397], [0.694, -2.809, 2.959], [-1.168, -4.067, 4.669], [-2.719, -5.625, 3.261], [1.817, 4.154, 1.763], [4.177, 3.537, -0.544], [-2.652, 3.282, 0.857], [-5.857, 2.04, -2.323], [-0.413, -0.357, -7.296], [3.034, 0.775, -4.34], [1.394, -3.926, 1.371], [-0.171, -5.235, 6.045], [-2.315, -2.669, 5.644]]}